Bonds broken and formed (calculated, isolated molecules, 298.15 K, bond dissociation enthalpies in kcal/mol, from a machine-learned potential, ±0.5 kcal/mol)

O=Cc1ccc(C2CC2)[nH]1 + methane, C → Cc1ccc(C2CC2)[nH]1 + formaldehyde, C=O
Broken: C-C in O=Cc1ccc(C2CC2)[nH]1 111.3, C-H in methane, C 104.7
Formed: C-C in Cc1ccc(C2CC2)[nH]1 110.6, C-H in formaldehyde, C=O 88.1
ΔH = 216.0 - 198.7 = 17.3 kcal/mol

CSC1CCC(=O)C(C=O)C1 + hydrogen fluoride, F → fluoromethane, CF + O=CC1CC(S)CCC1=O
Broken: C-S in CSC1CCC(=O)C(C=O)C1 74.3, F-H in hydrogen fluoride, F 136.3
Formed: C-F in fluoromethane, CF 110.3, S-H in O=CC1CC(S)CCC1=O 87.5
ΔH = 210.6 - 197.8 = 12.8 kcal/mol